## Reaction thermochemistry, computed (gas phase, 298.15 K, ±0.03 eV)

| reaction | reaction enthalpy (eV) |
| --- | --- |
| OB(O)c1cn[nH]c1 + ClCl ⇌ OB(O)c1c[nH]nc1Cl + Cl | -1.403 |